Effects of one substituent, calculated (isolated molecules, 298.15 K, machine-learned potential, ±0.5 kcal/mol)

Bond dissociation enthalpy:

| substituent | molecule | product | bond dissociation enthalpy (kcal/mol) |
| --- | --- | --- | --- |
| tert-butyl | C#C[SiH2]CC(C)(C)C | C#C[SiH]CC(C)(C)C + [H] | 91.4 |
| hydroxy | C#C[SiH2]CO | C#C[SiH]CO + [H] | 91.5 |
| 4-methoxyphenyl | C#C[SiH2]Cc1ccc(OC)cc1 | C#C[SiH]Cc1ccc(OC)cc1 + [H] | 91.5 |
| 4-fluorophenyl | C#C[SiH2]Cc1ccc(F)cc1 | C#C[SiH]Cc1ccc(F)cc1 + [H] | 91.6 |
| 4-pyridyl | C#C[SiH2]Cc1ccncc1 | C#C[SiH]Cc1ccncc1 + [H] | 91.7 |
| H | C#C[SiH2]C | C#C[SiH]C + [H] | 92.1 |
| phenoxy | C#C[SiH2]COc1ccccc1 | C#C[SiH]COc1ccccc1 + [H] | 92.3 |
| ethynyl | C#CC[SiH2]C#C | C#CC[SiH]C#C + [H] | 92.5 |

Proton affinity:

| substituent | molecule | product | proton affinity (kcal/mol) |
| --- | --- | --- | --- |
| trifluoromethyl | CN(C)c1cncc(C(F)(F)F)c1 | CN(C)c1c[nH+]cc(C(F)(F)F)c1 | 224.9 |
| methylsulfonyl | CN(C)c1cncc(S(C)(=O)=O)c1 | CN(C)c1c[nH+]cc(S(C)(=O)=O)c1 | 225.0 |
| formyl | CN(C)c1cncc(C=O)c1 | CN(C)c1c[nH+]cc(C=O)c1 | 226.5 |
| fluoro | CN(C)c1cncc(F)c1 | CN(C)c1c[nH+]cc(F)c1 | 227.3 |
| carboxy | CN(C)c1cncc(C(=O)O)c1 | CN(C)c1c[nH+]cc(C(=O)O)c1 | 228.7 |
| carbamoyl | CN(C)c1cncc(C(N)=O)c1 | CN(C)c1c[nH+]cc(C(N)=O)c1 | 229.4 |
| ethynyl | C#Cc1cncc(N(C)C)c1 | C#Cc1c[nH+]cc(N(C)C)c1 | 230.9 |
| hydroxy | CN(C)c1cncc(O)c1 | CN(C)c1c[nH+]cc(O)c1 | 232.5 |
| H | 3-dimethylaminopyridine, CN(C)c1cccnc1 | CN(C)c1ccc[nH+]c1 | 233.2 |
| vinyl | C=Cc1cncc(N(C)C)c1 | C=Cc1c[nH+]cc(N(C)C)c1 | 234.1 |
| acetamido | CC(=O)Nc1cncc(N(C)C)c1 | CC(=O)Nc1c[nH+]cc(N(C)C)c1 | 235.2 |
| methoxy | COc1cncc(N(C)C)c1 | COc1c[nH+]cc(N(C)C)c1 | 235.5 |
| phenyl | CN(C)c1cncc(-c2ccccc2)c1 | CN(C)c1c[nH+]cc(-c2ccccc2)c1 | 235.8 |
| ethyl | CCc1cncc(N(C)C)c1 | CCc1c[nH+]cc(N(C)C)c1 | 236.1 |
| cyclopropyl | CN(C)c1cncc(C2CC2)c1 | CN(C)c1c[nH+]cc(C2CC2)c1 | 236.8 |
| benzyl | CN(C)c1cncc(Cc2ccccc2)c1 | CN(C)c1c[nH+]cc(Cc2ccccc2)c1 | 237.1 |
| amino | CN(C)c1cncc(N)c1 | CN(C)c1c[nH+]cc(N)c1 | 237.4 |
| aminomethyl | CN(C)c1cncc(CN)c1 | CN(C)c1c[nH+]cc(CN)c1 | 237.5 |
| tert-butyl | CN(C)c1cncc(C(C)(C)C)c1 | CN(C)c1c[nH+]cc(C(C)(C)C)c1 | 237.6 |
| dimethylamino | CN(C)c1cncc(N(C)C)c1 | CN(C)c1c[nH+]cc(N(C)C)c1 | 241.3 |